Relaxed molecules, calculated positions (Å). Atoms in the order of the SMILES, hydrogens last

17
C7H8N2
C 2.680 -1.441 1.129
C 1.308 -1.181 0.703
C 0.168 -0.979 0.366
C -1.200 -0.694 -0.065
C -1.257 0.433 -1.075
N -1.811 0.380 -2.215
C -0.580 1.730 -0.683
C -1.049 2.217 0.614
N -1.440 2.572 1.642
H 3.339 -1.541 0.269
H 2.732 -2.362 1.706
H 3.050 -0.629 1.751
H -1.797 -0.408 0.806
H -1.657 -1.583 -0.499
H -2.204 -0.546 -2.380
H 0.496 1.566 -0.613
H -0.779 2.471 -1.453

SMILES: CC#CCC(=N)CC#N


18
C4H9O4P
C 0.125 1.807 -2.147
C -0.655 0.549 -1.774
C 0.258 -0.578 -1.409
C 0.349 -1.148 -0.215
O -0.487 -0.750 0.827
P 0.020 -0.900 2.313
O 0.710 -2.139 2.638
O -1.296 -0.605 3.126
O 0.856 0.421 2.516
H 0.813 1.612 -2.970
H -0.548 2.606 -2.454
H 0.712 2.160 -1.300
H -1.326 0.757 -0.943
H -1.273 0.244 -2.620
H 0.924 -0.965 -2.170
H 1.021 -1.956 0.034
H -1.745 -1.418 3.372
H 1.541 0.301 3.177

SMILES: CC/C=C\OP(=O)(O)O


22
C7H11NO3
C 2.643 -1.097 1.921
C 1.533 -0.377 1.787
C 0.573 -0.559 0.653
O -0.722 -0.622 1.206
C -1.733 -0.907 0.325
C -1.619 -1.216 -0.969
N -2.710 -1.639 -1.760
C 0.725 0.603 -0.328
O 1.329 0.525 -1.367
O 0.156 1.717 0.134
C 0.284 2.850 -0.733
H 3.327 -0.921 2.739
H 2.896 -1.876 1.216
H 1.275 0.404 2.491
H 0.809 -1.468 0.096
H -2.690 -0.888 0.828
H -0.668 -1.234 -1.480
H -2.735 -1.176 -2.656
H -3.597 -1.510 -1.297
H -0.279 3.644 -0.256
H 1.330 3.125 -0.838
H -0.126 2.620 -1.713

SMILES: C=C[C@@H](O/C=C/N)C(=O)OC


22
C6H10O5S
C -1.195 2.044 0.419
S -1.339 0.662 1.500
O -2.186 1.024 2.595
O -0.019 0.152 1.757
C -2.239 -0.544 0.574
C -1.706 -1.433 -0.264
C -0.269 -1.567 -0.646
O 0.318 -2.614 -0.570
O 0.231 -0.431 -1.135
C 1.627 -0.473 -1.515
C 2.520 -0.292 -0.309
O 2.302 0.950 0.320
H -0.705 2.823 1.001
H -2.192 2.362 0.127
H -0.590 1.757 -0.436
H -3.291 -0.555 0.819
H -2.344 -2.196 -0.691
H 1.741 0.360 -2.203
H 1.829 -1.417 -2.018
H 2.378 -1.121 0.385
H 3.554 -0.314 -0.657
H 1.577 0.821 0.943

SMILES: CS(=O)(=O)/C=C\C(=O)OCCO